**Bond strengths of CN(C)c1ccc(C(=O)O)cn1 (calculated, isolated molecules, 298.15 K, ±0.5 kcal/mol)**

{"bond": "C-N", "radicals_formed": "[CH3] + C[N]c1ccc(C(=O)O)cn1", "bond_dissociation_enthalpy_kcal_per_mol": 76.2}
{"bond": "C-N", "radicals_formed": "C[N]C + O=C(O)c1cc[c]nc1", "bond_dissociation_enthalpy_kcal_per_mol": 98.8}
{"bond": "C-C", "radicals_formed": "CN(C)c1cc[c]cn1 + O=[C]O", "bond_dissociation_enthalpy_kcal_per_mol": 110.5}
{"bond": "C-O", "radicals_formed": "CN(C)c1ccc([C]=O)cn1 + [OH]", "bond_dissociation_enthalpy_kcal_per_mol": 109.1}
{"bond": "C-H", "radicals_formed": "[CH2]N(C)c1ccc(C(=O)O)cn1 + [H]", "bond_dissociation_enthalpy_kcal_per_mol": 90.9}
{"bond": "C-H", "radicals_formed": "CN(C)c1[c]cc(C(=O)O)cn1 + [H]", "bond_dissociation_enthalpy_kcal_per_mol": 111.5}
{"bond": "C-H", "radicals_formed": "CN(C)c1c[c]c(C(=O)O)cn1 + [H]", "bond_dissociation_enthalpy_kcal_per_mol": 113.3}
{"bond": "O-H", "radicals_formed": "CN(C)c1ccc(C([O])=O)cn1 + [H]", "bond_dissociation_enthalpy_kcal_per_mol": 109.5}
{"bond": "C-H", "radicals_formed": "CN(C)c1ccc(C(=O)O)[c]n1 + [H]", "bond_dissociation_enthalpy_kcal_per_mol": 107.6}